**Computed conformers (gas phase, atoms numbered as in the SMILES, hydrogens last, ±0.4 kJ/mol)**

O=Cc1cccc(NOC(F)(F)F)c1

| conformer | shape | relative energy (kJ/mol) |
| --- | --- | --- |
| 1 | O1-C2-C3-C4 -180°; C6-C7-N8-O9 39°; C7-N8-O9-C10 -128°; N8-O9-C10-F11 -180° | 0.00 |
| 2 | O1-C2-C3-C4 -179°; C6-C7-N8-O9 157°; C7-N8-O9-C10 123°; N8-O9-C10-F11 62° | 2.32 |
| 3 | O1-C2-C3-C4 0°; C6-C7-N8-O9 -35°; C7-N8-O9-C10 126°; N8-O9-C10-F11 -180° | 2.65 |

O=Cc1cccc(OC(=O)[C@@]2(Cl)CC[C@@H](C(F)F)c3n[nH]nc32)c1

| conformer | shape | relative energy (kJ/mol) |
| --- | --- | --- |
| 1 | O1-C2-C3-C4 179°; C6-C7-O8-C9 65°; C7-O8-C9-O10 4°; O8-C9-C11-Cl12 83°; C14-C15-C16-F17 -61° | 0.00 |
| 2 | O1-C2-C3-C4 0°; C6-C7-O8-C9 -122°; C7-O8-C9-O10 7°; O8-C9-C11-Cl12 178°; C14-C15-C16-F17 56° | 0.51 |
| 3 | O1-C2-C3-C4 0°; C6-C7-O8-C9 65°; C7-O8-C9-O10 -4°; O8-C9-C11-Cl12 47°; C14-C15-C16-F17 56° | 1.26 |
| 4 | O1-C2-C3-C4 0°; C6-C7-O8-C9 124°; C7-O8-C9-O10 -3°; O8-C9-C11-Cl12 44°; C14-C15-C16-F17 -61° | 1.60 |
| 5 | O1-C2-C3-C4 2°; C6-C7-O8-C9 114°; C7-O8-C9-O10 2°; O8-C9-C11-Cl12 171°; C14-C15-C16-F17 -62° | 2.15 |

O=Cc1cccc(OC(=O)[C@@]2(Cl)CC[C@H](C(F)F)c3n[nH]nc32)c1

| conformer | shape | relative energy (kJ/mol) |
| --- | --- | --- |
| 1 | O1-C2-C3-C4 -180°; C6-C7-O8-C9 72°; C7-O8-C9-O10 -9°; O8-C9-C11-Cl12 44°; C14-C15-C16-F17 61° | 0.00 |
| 2 | O1-C2-C3-C4 0°; C6-C7-O8-C9 -121°; C7-O8-C9-O10 -5°; O8-C9-C11-Cl12 44°; C14-C15-C16-F17 -56° | 1.25 |
| 3 | O1-C2-C3-C4 1°; C6-C7-O8-C9 91°; C7-O8-C9-O10 -5°; O8-C9-C11-Cl12 39°; C14-C15-C16-F17 61° | 1.74 |
| 4 | O1-C2-C3-C4 -179°; C6-C7-O8-C9 -67°; C7-O8-C9-O10 -3°; O8-C9-C11-Cl12 -66°; C14-C15-C16-F17 63° | 3.56 |
| 5 | O1-C2-C3-C4 1°; C6-C7-O8-C9 125°; C7-O8-C9-O10 -3°; O8-C9-C11-Cl12 40°; C14-C15-C16-F17 53° | 5.99 |